## Computed enthalpies of isomers of C7H11ClO2 (gas phase, 298.15 K, from a machine-learned potential, ±0.009 eV)

isomer: enthalpy above the lowest of these (eV)
COC[C@@H](C=O)/C=C/CCl: 0.000
COC[C@@H](C=O)/C=C\CCl: 0.029